Bond dissociation enthalpy by substituent (calculated, isolated molecules, 298.15 K, ±2 kJ/mol)

substituent	molecule	product	bond dissociation enthalpy (kJ/mol)
cyano	N#CC(N)CC(N)=O	N#C[CH]N + [CH2]C(N)=O	299.2
chloromethyl	NC(=O)CC(N)CCl	[CH2]C(N)=O + N[CH]CCl	331.1
H	NCCC(N)=O	[CH2]N + [CH2]C(N)=O	340.7
allyl	C=CCC(N)CC(N)=O	C=CC[CH]N + [CH2]C(N)=O	342.6
carboxymethyl	NC(=O)CC(N)CC(=O)O	[CH2]C(N)=O + N[CH]CC(=O)O	343.8
2-oxopropyl	CC(=O)CC(N)CC(N)=O	CC(=O)C[CH]N + [CH2]C(N)=O	343.8
propargyl	C#CCC(N)CC(N)=O	C#CC[CH]N + [CH2]C(N)=O	345.4

substituent	molecule	product	bond dissociation enthalpy (kJ/mol)
vinyl	C=CC(NC(C)=O)NC(=O)c1ccccc1	C=CC(NC(C)=O)NC(=O)c1[c]cccc1 + [H]	464.8
methyl	CC(=O)NC(C)NC(=O)c1ccccc1	CC(=O)NC(C)NC(=O)c1[c]cccc1 + [H]	465.5
isopropyl	CC(=O)NC(NC(=O)c1ccccc1)C(C)C	CC(=O)NC(NC(=O)c1[c]cccc1)C(C)C + [H]	465.5
hydroxy	CC(=O)NC(O)NC(=O)c1ccccc1	CC(=O)NC(O)NC(=O)c1[c]cccc1 + [H]	465.6
cyano	CC(=O)NC(C#N)NC(=O)c1ccccc1	CC(=O)NC(C#N)NC(=O)c1[c]cccc1 + [H]	465.6
methoxycarbonyl	COC(=O)C(NC(C)=O)NC(=O)c1ccccc1	COC(=O)C(NC(C)=O)NC(=O)c1[c]cccc1 + [H]	465.9
mercapto	CC(=O)NC(S)NC(=O)c1ccccc1	CC(=O)NC(S)NC(=O)c1[c]cccc1 + [H]	466.2
carbamoyl	CC(=O)NC(NC(=O)c1ccccc1)C(N)=O	CC(=O)NC(NC(=O)c1[c]cccc1)C(N)=O + [H]	466.3
chloro	CC(=O)NC(Cl)NC(=O)c1ccccc1	CC(=O)NC(Cl)NC(=O)c1[c]cccc1 + [H]	466.6
formyl	CC(=O)NC(C=O)NC(=O)c1ccccc1	CC(=O)NC(C=O)NC(=O)c1[c]cccc1 + [H]	466.6
ethynyl	C#CC(NC(C)=O)NC(=O)c1ccccc1	C#CC(NC(C)=O)NC(=O)c1[c]cccc1 + [H]	466.7
cyclopropyl	CC(=O)NC(NC(=O)c1ccccc1)C1CC1	CC(=O)NC(NC(=O)c1[c]cccc1)C1CC1 + [H]	480.1